# Bonds broken and formed (computed, isolated molecules, 298.15 K, bond dissociation enthalpies in kJ/mol, ±2 kJ/mol)

COc1cccc(F)c1 + ammonia (N) -> COc1cccc(N)c1 + hydrogen fluoride (F); broken C-F in COc1cccc(F)c1 529.1, N-H in ammonia (N) 448.6; formed C-N in COc1cccc(N)c1 435.1, F-H in hydrogen fluoride (F) 570.3; ΔH 977.7 - 1005.4 = -27.7 kJ/mol

COc1cccc(OC(C)=O)c1 + hydrogen peroxide (OO) -> water (O) + COc1cccc(OC(C)=O)c1O; broken H-C in COc1cccc(OC(C)=O)c1 471.8, O-O in hydrogen peroxide (OO) 209.5; formed H-O in water (O) 496.4, C-O in COc1cccc(OC(C)=O)c1O 464.2; ΔH 681.3 - 960.6 = -279.3 kJ/mol